Conformers, calculated (gas phase, atoms numbered as in the SMILES, hydrogens last, ±0.004 eV)

C#CC[C@@H](N)C#CC

conformer: shape | energy above the lowest (eV)
1: C2-C3-C4-N5 -62°; C3-C4-N5-H13 63° | 0.000
2: C2-C3-C4-N5 62°; C3-C4-N5-H13 177° | 0.014
3: C2-C3-C4-N5 -58°; C3-C4-N5-H13 -54° | 0.061
4: C2-C3-C4-N5 64°; C3-C4-N5-H13 69° | 0.062
5: C2-C3-C4-N5 174°; C3-C4-N5-H13 167° | 0.068

O=C(Nc1conn1)[C@@H]1C[C@@H](O)CO1

1: O1-C2-N3-C4 0°; C2-N3-C4-C5 0°; O1-C2-C9-C10 -65°; C10-C11-O12-H21 173° | 0.000
2: O1-C2-N3-C4 -1°; C2-N3-C4-C5 -1°; O1-C2-C9-C10 -52°; C10-C11-O12-H21 67° | 0.001
3: O1-C2-N3-C4 0°; C2-N3-C4-C5 0°; O1-C2-C9-C10 -55°; C10-C11-O12-H21 -75° | 0.041
4: O1-C2-N3-C4 0°; C2-N3-C4-C5 -1°; O1-C2-C9-C10 -57°; C10-C11-O12-H21 54° | 0.069

O=C(Nc1conn1)[C@@H]1C[C@H](O)CO1

1: O1-C2-N3-C4 3°; C2-N3-C4-C5 -4°; O1-C2-C9-C10 -51°; C10-C11-O12-H21 56° | 0.000
2: O1-C2-N3-C4 -5°; C2-N3-C4-C5 5°; O1-C2-C9-C10 -63°; C10-C11-O12-H21 -58° | 0.065
3: O1-C2-N3-C4 -1°; C2-N3-C4-C5 1°; O1-C2-C9-C10 -61°; C10-C11-O12-H21 74° | 0.121
4: O1-C2-N3-C4 -1°; C2-N3-C4-C5 1°; O1-C2-C9-C10 -59°; C10-C11-O12-H21 167° | 0.129

CSc1cccc(/C=C/C#N)c1

1: C1-S2-C3-C4 180°; C6-C7-C8-C9 -178° | 0.000
2: C1-S2-C3-C4 0°; C6-C7-C8-C9 -2° | 0.005
3: C1-S2-C3-C4 -180°; C6-C7-C8-C9 6° | 0.005
4: C1-S2-C3-C4 0°; C6-C7-C8-C9 -173° | 0.010

CSc1cccc(/C=C\C#N)c1

1: C1-S2-C3-C4 178°; C6-C7-C8-C9 -177° | 0.000
2: C1-S2-C3-C4 0°; C6-C7-C8-C9 -3° | 0.057
3: C1-S2-C3-C4 -179°; C6-C7-C8-C9 -10° | 0.065